## Enthalpies of isomers (computed, isolated molecules, 298.15 K)

### C7H14OSi (±0.008 eV)

isomer	ΔH relative to the lowest isomer listed (eV)
CC(=O)/C=C\[Si](C)(C)C	0.046
CC(=O)/C=C/[Si](C)(C)C	0.000

### C10H14Cl2N4O5S (±0.014 eV)

isomer	ΔH relative to the lowest isomer listed (eV)
N[C@]1(C(=O)O)C[C@](Cl)(S(=O)(=O)c2cnn[nH]2)[C@@H](Cl)[C@H]1CCO	0.209
N[C@]1(C(=O)O)C[C@](Cl)(S(=O)(=O)c2cnn[nH]2)[C@H](Cl)[C@@H]1CCO	0.038
N[C@]1(C(=O)O)C[C@@](Cl)(S(=O)(=O)c2cnn[nH]2)[C@H](Cl)[C@H]1CCO	0.000
N[C@]1(C(=O)O)C[C@](Cl)(S(=O)(=O)c2cnn[nH]2)[C@@H](Cl)[C@@H]1CCO	0.090

### C16H31N3O2 (±0.013 eV)

isomer	ΔH relative to the lowest isomer listed (eV)
NNC1(C(=O)C[C@H]2CCCCC[C@@H](CNO)C2)CCCC1	0.000
NNC1(C(=O)C[C@H]2CCCCC[C@H](CNO)C2)CCCC1	0.006

### C8H10F3N (±0.02 eV)

isomer	ΔH relative to the lowest isomer listed (eV)
N#C[C@@H]1CC[C@@H](C(F)(F)F)CC1	0.000
N#C[C@H]1CCC[C@H](C(F)(F)F)C1	0.002
NC[C@@H]1C=C[C@H](C(F)(F)F)C=C1	1.079
FC(F)(F)/C=C/C=N/C1CCC1	2.086
N#CC[C@H]1CC[C@H](C(F)(F)F)C1	0.176
N#C[C@H]1CCCC[C@H]1C(F)(F)F	0.115

### C10H13NO2 (±0.01 eV)

isomer	ΔH relative to the lowest isomer listed (eV)
CO/C=C\[C@H](O)c1ccc(N)cc1	0.096
CO/C=C/[C@H](O)c1ccc(N)cc1	0.000

### C12H14F3N (±0.03 eV)

isomer	ΔH relative to the lowest isomer listed (eV)
Nc1ccc([C@H]2CC[C@@H](C(F)(F)F)C2)cc1	0.000
Cc1ccc(/C=C/N(C)CC(F)(F)F)cc1	1.067
FC(F)(F)N1CCC(c2ccccc2)CC1	0.261
FC(F)(F)C1CCN(c2ccccc2)CC1	0.400
CC(C)C/N=C/c1ccc(C(F)(F)F)cc1	0.705
CN(C)c1cccc(/C=C/CC(F)(F)F)c1	1.168